Conformers, computed (gas phase, atoms numbered as in the SMILES, hydrogens last, machine-learned potential, ±0.1 kcal/mol):

N[C@@H](CCl)Cc1ccco1

conformer: shape | ΔE (kcal/mol)
1: H11-N1-C2-C3 -179°; N1-C2-C3-Cl4 -64°; N1-C2-C5-C6 64°; C2-C5-C6-C7 -103° | 0.00
2: H11-N1-C2-C3 179°; N1-C2-C3-Cl4 65°; N1-C2-C5-C6 178°; C2-C5-C6-C7 113° | 0.26
3: H11-N1-C2-C3 -62°; N1-C2-C3-Cl4 -63°; N1-C2-C5-C6 -64°; C2-C5-C6-C7 91° | 0.33
4: H11-N1-C2-C3 -66°; N1-C2-C3-Cl4 -174°; N1-C2-C5-C6 -74°; C2-C5-C6-C7 -112° | 0.63
5: H11-N1-C2-C3 -165°; N1-C2-C3-Cl4 -172°; N1-C2-C5-C6 72°; C2-C5-C6-C7 105° | 0.99

N[C@@H](CCl)Cc1cccs1

1: H11-N1-C2-C3 63°; N1-C2-C3-Cl4 -65°; N1-C2-C5-C6 61°; C2-C5-C6-C7 -100° | 0.00
2: H11-N1-C2-C3 59°; N1-C2-C3-Cl4 62°; N1-C2-C5-C6 177°; C2-C5-C6-C7 102° | 0.26
3: H11-N1-C2-C3 59°; N1-C2-C3-Cl4 -176°; N1-C2-C5-C6 -62°; C2-C5-C6-C7 83° | 0.45
4: H11-N1-C2-C3 -171°; N1-C2-C3-Cl4 -173°; N1-C2-C5-C6 63°; C2-C5-C6-C7 -102° | 0.55
5: H11-N1-C2-C3 180°; N1-C2-C3-Cl4 64°; N1-C2-C5-C6 175°; C2-C5-C6-C7 -70° | 0.83